Computed enthalpies of isomers (gas phase, 298.15 K)

C16H22 (±0.7 kcal/mol):

| isomer | ΔH relative to the lowest isomer listed (kcal/mol) |
| --- | --- |
| c1ccc2c(c1)CCC[C@H]1CCCC[C@@H]1C2 | 0.0 |
| c1ccc2c(c1)C[C@H]1CCCCCC[C@@H]1C2 | 5.7 |
| c1ccc2c(c1)CCC[C@H]1CCCCC[C@H]21 | 6.0 |
| Cc1ccc([C@H]2CCC=C[C@@H]2C(C)C)cc1 | 12.6 |
| CC(C)[C@H]1C=CCC[C@@H]1Cc1ccccc1 | 15.6 |
| C=CC[C@@H]1CC[C@@H](Cc2ccccc2)CC1 | 16.1 |
| C=C[C@H](CC)C[C@@H](C=C)c1ccc(C)cc1 | 34.4 |
| CC(C)(C)C/C=C/c1cccc(C2CC2)c1 | 34.5 |
| CC(C)(C)c1cccc(/C=C/C2CCC2)c1 | 34.6 |
| CC(C)(C)/C=C/[C@H]1C[C@@H]1Cc1ccccc1 | 36.8 |
| CC(C)(C)c1cccc(/C=C/CC2CC2)c1 | 37.2 |
| C=C[C@H](CCc1ccccc1)CCC1CC1 | 43.5 |

C10H16O4 (±0.2 kcal/mol):

| isomer | ΔH relative to the lowest isomer listed (kcal/mol) |
| --- | --- |
| CC(C)(C)/C(O)=C/C(=O)CCC(=O)O | 0.0 |
| CC(C)(C)/C(O)=C\C(=O)CCC(=O)O | 14.7 |

C15H23BN2O3S3 (±0.3 kcal/mol):

| isomer | ΔH relative to the lowest isomer listed (kcal/mol) |
| --- | --- |
| C=C(CC)[C@H]1C[C@@H](SCc2cc(N)on2)[C@H]2SCS[C@H](B(O)O)[C@@H]21 | 0.0 |
| C=C(CC)[C@H]1C[C@@H](SCc2cc(N)on2)[C@H]2SCS[C@H](B(O)O)[C@H]21 | 1.0 |
| C=C(CC)[C@H]1C[C@@H](SCc2cc(N)on2)[C@H]2SCS[C@@H](B(O)O)[C@H]21 | 2.6 |
| C=C(CC)[C@H]1C[C@H](SCc2cc(N)on2)[C@@H]2SCS[C@H](B(O)O)[C@H]21 | 5.7 |

C13H24O4S (±0.3 kcal/mol):

| isomer | ΔH relative to the lowest isomer listed (kcal/mol) |
| --- | --- |
| CO[C@H]1CC[C@H]2[C@H](S(C)(=O)=O)CC[C@@]2(OC)CC1 | 0.0 |
| CO[C@H]1CC[C@H]2[C@H](S(C)(=O)=O)CC[C@]2(OC)CC1 | 0.6 |
| CO[C@H]1CC[C@H]2[C@@H](S(C)(=O)=O)CC[C@@]2(OC)CC1 | 3.3 |
| CO[C@H]1CC[C@H]2[C@@H](S(C)(=O)=O)CC[C@]2(OC)CC1 | 5.5 |

C6H8BNO3 (±0.2 kcal/mol):

| isomer | ΔH relative to the lowest isomer listed (kcal/mol) |
| --- | --- |
| C#CCCC(=O)/N=C\B(O)O | 0.0 |
| C#CCCC(=O)/N=C/B(O)O | 0.3 |

C14H27NO (±0.7 kcal/mol):

| isomer | ΔH relative to the lowest isomer listed (kcal/mol) |
| --- | --- |
| OCC[C@H](CC1CCCC1)N1CCCCC1 | 0.0 |
| O[C@H](C1CCCCCC1)[C@@H]1CCCCCN1 | 1.3 |
| CC[C@H]1C[C@@H]2[C@@H](CCO)C[C@@H](N(C)C)[C@@H]2C1 | 2.2 |
| C1CCCC(CN[C@H]2CCCOCC2)CC1 | 12.6 |
| CN(C)[C@H]1CCC[C@H]2CC[C@H]2C[C@H]1CCO | 26.1 |
| CC(C)N1COC[C@H](C(C)(C)C)[C@H]2C[C@H]2C1 | 26.4 |

C7H16BrNOSi (±0.5 kcal/mol):

| isomer | ΔH relative to the lowest isomer listed (kcal/mol) |
| --- | --- |
| C[Si](C)(C)[C@H](Br)CCC(N)=O | 0.0 |
| CO/C(C[Si](C)(C)C)=N/CBr | 27.1 |

C11H16O2 (±0.6 kcal/mol):

| isomer | ΔH relative to the lowest isomer listed (kcal/mol) |
| --- | --- |
| Cc1ccc([C@H](CO)CCO)cc1 | 0.0 |
| CC(C)(C)C/C(O)=C/c1ccco1 | 11.0 |
| CC(=O)C/C=C/C=C/C=C\CCO | 32.4 |
| O=C(/C=C(\O)C1CCC1)CC1CC1 | 34.7 |
| C=CC/C=C/CO[C@H](C=C)[C@@H]1CO1 | 80.8 |